Bonds broken and formed, computed (isolated molecules, 298.15 K, bond dissociation enthalpies in kcal/mol, machine-learned potential, ±0.5 kcal/mol)

Cc1nc(Br)co1 + hydrogen, [H][H] → Brc1cocn1 + methane, C; broken C-C in Cc1nc(Br)co1 114.7, H-H in hydrogen, [H][H] 104.1; formed C-H in Brc1cocn1 119.6, C-H in methane, C 104.7; ΔH 218.8 - 224.3 = -5.5 kcal/mol

Cc1nc(C#N)co1 + water, O → N#Cc1coc(O)n1 + methane, C; broken C-C in Cc1nc(C#N)co1 115.8, O-H in water, O 118.6; formed C-O in N#Cc1coc(O)n1 123.3, C-H in methane, C 104.7; ΔH 234.4 - 228.0 = 6.4 kcal/mol

Cc1nc(C=O)co1 + hydrogen chloride, Cl → O=Cc1coc(CCl)n1 + hydrogen, [H][H]; broken C-H in Cc1nc(C=O)co1 91.3, Cl-H in hydrogen chloride, Cl 103.0; formed C-Cl in O=Cc1coc(CCl)n1 69.3, H-H in hydrogen, [H][H] 104.1; ΔH 194.3 - 173.4 = 20.9 kcal/mol

Cc1nc(CO)co1 + hydrogen chloride, Cl → Cc1nc(Cl)co1 + methanol, CO; broken C-C in Cc1nc(CO)co1 107.4, Cl-H in hydrogen chloride, Cl 103.0; formed C-Cl in Cc1nc(Cl)co1 100.3, C-H in methanol, CO 96.0; ΔH 210.4 - 196.3 = 14.1 kcal/mol

Cc1ncco1 + chlorine, ClCl → hydrogen chloride, Cl + Cc1ncc(Cl)o1; broken H-C in Cc1ncco1 121.1, Cl-Cl in chlorine, ClCl 57.8; formed H-Cl in hydrogen chloride, Cl 103.0, C-Cl in Cc1ncc(Cl)o1 101.4; ΔH 178.9 - 204.4 = -25.5 kcal/mol